Calculated isomers of C12H26O2Si (isolated molecules, 298.15 K, machine-learned potential, ±3 kJ/mol)

| isomer | ΔH relative to the lowest isomer listed (kJ/mol) |
| --- | --- |
| C[C@@H](C[Si](C)(C)C)OC(=O)CC(C)(C)C | 0.0 |
| CC(C)(C[Si](C)(C)C)[C@@H](O)C1(O)CCC1 | 149.8 |